Geometry and vibrations (computed, gas phase, Å, at the energy minimum):

Nc1ccc([C@H]2CC=CC(=O)C2)cc1, C12H13NO:

27
Nc1ccc([C@H]2CC=CC(=O)C2)cc1
N -1.7021 -1.0474 -4.2245
C -1.1502 -0.8299 -2.9594
C -1.7389 0.0745 -2.0726
C -1.1567 0.3341 -0.8411
C 0.0276 -0.2922 -0.4491
C 0.6705 0.0011 0.8823
C 1.1868 1.4392 0.9631
C 1.7116 1.7749 2.3257
C 1.3727 1.0982 3.4314
C 0.4009 -0.0108 3.3921
O 0.1295 -0.6533 4.3884
C -0.2650 -0.2761 2.0604
C 0.6063 -1.1918 -1.3408
C 0.0329 -1.4608 -2.5776
H -2.6939 -0.8847 -4.2739
H -1.4607 -1.9358 -4.6311
H -2.6562 0.5764 -2.3528
H -1.6424 1.0377 -0.1766
H 1.5361 -0.6604 0.9861
H 1.9676 1.5948 0.2168
H 0.3810 2.1347 0.7051
H 2.3999 2.6081 2.4054
H 1.7805 1.3454 4.4018
H -0.6315 -1.3010 2.0546
H -1.1360 0.3849 2.0017
H 1.5232 -1.6969 -1.0640
H 0.5066 -2.1628 -3.2516

Frequencies (harmonic, cm-1): 31, 66, 80, 105, 184, 219, 266, 273, 307, 370, 386, 416, 440, 464, 501, 543, 546, 602, 635, 652, 688, 738, 747, 804, 829, 833, 852, 892, 905, 939, 951, 970, 981, 1008, 1032, 1057, 1093, 1110, 1145, 1158, 1187, 1200, 1220, 1257, 1276, 1285, 1307, 1319, 1346, 1357, 1370, 1399, 1421, 1462, 1473, 1479, 1560, 1633, 1658, 1667, 1676, 1742, 3013, 3022, 3033, 3074, 3113, 3160, 3164, 3166, 3181, 3183, 3198, 3566, 3668
Zero-point energy: 141.0 kcal/mol
Entropy at 298.15 K (vibrations below 60 cm^-1 counted as 60): 456.0 J/(mol K)
Rotational constants (GHz): 1.983, 0.318, 0.307

O=C1C=CC[C@H](CCl)C1, C7H9ClO:

18
O=C1C=CC[C@H](CCl)C1
O -0.2097 -3.1062 0.1683
C 0.1025 -1.9327 0.2202
C 1.5092 -1.5124 0.3645
C 1.8611 -0.2196 0.3592
C 0.8854 0.8996 0.1585
C -0.3934 0.4190 -0.5172
C -1.4378 1.5129 -0.6371
Cl -2.0199 2.0890 0.9552
C -0.9275 -0.8264 0.1813
H 2.2357 -2.3029 0.4917
H 2.9005 0.0470 0.5074
H 1.3517 1.6892 -0.4343
H 0.6435 1.3460 1.1281
H -0.1417 0.1461 -1.5490
H -2.3151 1.1573 -1.1704
H -1.0355 2.3846 -1.1466
H -1.8275 -1.2123 -0.2961
H -1.1814 -0.5783 1.2162

Frequencies (harmonic, cm-1): 82, 106, 117, 215, 284, 309, 394, 462, 494, 545, 597, 687, 733, 748, 836, 888, 910, 944, 989, 1004, 1024, 1094, 1110, 1156, 1174, 1237, 1248, 1280, 1295, 1324, 1339, 1385, 1406, 1422, 1466, 1485, 1489, 1668, 1745, 3005, 3027, 3037, 3070, 3084, 3107, 3146, 3166, 3200
Zero-point energy: 92.3 kcal/mol
Entropy at 298.15 K (vibrations below 60 cm^-1 counted as 60): 382.3 J/(mol K)
Rotational constants (GHz): 2.608, 0.837, 0.708

O=C1C=CC[C@H](CF)C1, C7H9FO:

18
O=C1C=CC[C@H](CF)C1
O -0.9129 1.5991 2.5068
C -0.3196 1.0486 1.5999
C 1.1095 0.6994 1.7110
C 1.7492 0.0347 0.7395
C 1.0745 -0.4579 -0.5042
C -0.4370 -0.5618 -0.3299
C -1.1270 -0.8944 -1.6321
F -0.9195 0.1234 -2.5563
C -0.9886 0.7209 0.2848
H 1.6156 1.0291 2.6076
H 2.8094 -0.1624 0.8419
H 1.4905 -1.4274 -0.7850
H 1.2994 0.2237 -1.3302
H -0.6477 -1.3923 0.3531
H -2.2035 -0.9931 -1.4937
H -0.7306 -1.8124 -2.0671
H -2.0636 0.6682 0.4510
H -0.7981 1.5547 -0.3972

Frequencies (harmonic, cm-1): 89, 116, 120, 247, 295, 309, 399, 463, 495, 580, 632, 699, 747, 841, 896, 928, 941, 964, 1003, 1012, 1075, 1115, 1141, 1163, 1202, 1261, 1271, 1284, 1302, 1340, 1385, 1405, 1423, 1425, 1468, 1486, 1517, 1668, 1746, 3016, 3029, 3040, 3053, 3073, 3108, 3110, 3165, 3201
Zero-point energy: 93.3 kcal/mol
Entropy at 298.15 K (vibrations below 60 cm^-1 counted as 60): 373.5 J/(mol K)
Rotational constants (GHz): 2.895, 1.156, 0.907

O=C1C=CC[C@H](OC(F)(F)F)C1, C7H7F3O2:

19
O=C1C=CC[C@H](OC(F)(F)F)C1
O 2.1497 -2.3224 0.6552
C 1.3690 -1.4021 0.7826
C 1.5437 -0.3709 1.8236
C 0.7017 0.6650 1.9354
C -0.4526 0.8935 1.0056
C -0.2280 0.1831 -0.3121
O -1.4606 0.2653 -1.0615
C -1.3312 0.6198 -2.3435
F -2.5230 0.5925 -2.9084
F -0.5193 -0.1975 -3.0261
F -0.8280 1.8539 -2.4848
C 0.1398 -1.2710 -0.0964
H 2.3772 -0.5063 2.4983
H 0.8461 1.3852 2.7304
H -0.5987 1.9595 0.8345
H -1.3755 0.5165 1.4556
H 0.5602 0.6918 -0.8694
H -0.6902 -1.7664 0.4156
H 0.3197 -1.7895 -1.0346

Frequencies (harmonic, cm-1): 27, 62, 85, 108, 213, 269, 306, 311, 414, 448, 462, 488, 515, 594, 620, 632, 684, 728, 755, 843, 896, 906, 954, 985, 1009, 1066, 1089, 1123, 1154, 1189, 1198, 1246, 1271, 1300, 1303, 1327, 1354, 1390, 1418, 1435, 1470, 1492, 1666, 1751, 3035, 3041, 3073, 3099, 3136, 3175, 3206
Zero-point energy: 86.2 kcal/mol
Entropy at 298.15 K (vibrations below 60 cm^-1 counted as 60): 426.4 J/(mol K)
Rotational constants (GHz): 1.916, 0.537, 0.466

O=C1C=CC[C@H](Oc2ccccc2)C1, C12H12O2:

26
O=C1C=CC[C@H](Oc2ccccc2)C1
O -2.1402 2.8833 -1.5392
C -1.3969 2.6163 -0.6162
C -1.5012 3.2967 0.6889
C -0.7222 2.9513 1.7233
C 0.2755 1.8341 1.6661
C -0.0760 0.8500 0.5678
O 1.0004 -0.0702 0.4853
C 0.7806 -1.2883 -0.0924
C -0.4279 -1.7024 -0.6452
C -0.5265 -2.9832 -1.1892
C 0.5594 -3.8444 -1.1906
C 1.7659 -3.4173 -0.6386
C 1.8790 -2.1493 -0.0934
C -0.2907 1.5891 -0.7449
H -2.2307 4.0911 0.7612
H -0.8102 3.4921 2.6573
H 1.2759 2.2328 1.4729
H 0.3232 1.3185 2.6249
H -0.9902 0.3207 0.8548
H -1.2900 -1.0539 -0.6688
H -1.4680 -3.2970 -1.6175
H 0.4726 -4.8330 -1.6170
H 2.6224 -4.0764 -0.6307
H 2.8054 -1.8039 0.3427
H -0.5235 0.9229 -1.5719
H 0.6340 2.1206 -0.9896

Frequencies (harmonic, cm-1): 36, 56, 78, 124, 194, 229, 284, 306, 317, 412, 423, 455, 509, 515, 529, 583, 611, 623, 704, 714, 756, 764, 822, 835, 863, 902, 905, 949, 979, 982, 998, 1007, 1015, 1046, 1066, 1092, 1108, 1116, 1157, 1171, 1193, 1202, 1257, 1269, 1284, 1297, 1330, 1343, 1361, 1393, 1414, 1420, 1471, 1490, 1492, 1532, 1637, 1652, 1665, 1746, 3020, 3034, 3040, 3095, 3130, 3171, 3184, 3191, 3202, 3204, 3211, 3218
Zero-point energy: 133.5 kcal/mol
Entropy at 298.15 K (vibrations below 60 cm^-1 counted as 60): 446.3 J/(mol K)
Rotational constants (GHz): 1.661, 0.368, 0.319

O=C1C=CC[C@H](S)C1, C6H8OS:

16
O=C1C=CC[C@H](S)C1
O -2.8041 0.7916 0.1411
C -1.6900 0.3116 0.0798
C -1.4626 -1.0636 -0.4036
C -0.2290 -1.5732 -0.5199
C 1.0176 -0.7924 -0.2227
C 0.7631 0.7076 -0.2926
S 2.2266 1.6821 0.1502
C -0.4626 1.0790 0.5311
H -2.3453 -1.6408 -0.6409
H -0.1069 -2.6000 -0.8426
H 1.3782 -1.0541 0.7778
H 1.8115 -1.0712 -0.9151
H 0.5821 0.9802 -1.3354
H 2.2816 1.2817 1.4269
H -0.6784 2.1437 0.4864
H -0.2818 0.8179 1.5794

Frequencies (harmonic, cm-1): 99, 140, 198, 252, 310, 345, 382, 462, 493, 589, 654, 748, 791, 850, 897, 910, 967, 984, 1009, 1067, 1113, 1155, 1190, 1250, 1276, 1282, 1311, 1359, 1373, 1417, 1462, 1479, 1665, 1746, 2692, 3015, 3023, 3051, 3091, 3127, 3166, 3201
Zero-point energy: 79.5 kcal/mol
Entropy at 298.15 K (vibrations below 60 cm^-1 counted as 60): 364.4 J/(mol K)
Rotational constants (GHz): 3.204, 1.176, 0.892